Calculated enthalpies of homolysis (isolated molecules, 298.15 K, from a machine-learned potential, ±0.5 kcal/mol):

**CN=CP(C)C**

bond,radicals formed,enthalpy of homolysis (kcal/mol)
C-N,[CH3] (methyl radical) + CP(C)C=[N],70.5
C-P,[CH]=NC + C[P]C,71.1
C-P,CN=C[P]C + [CH3] (methyl radical),71.2
C-H,[CH2]N=CP(C)C + [H] (hydrogen atom),87.2
C-H,CN=[C]P(C)C + [H] (hydrogen atom),91.7
C-H,[CH2]P(C)C=NC + [H] (hydrogen atom),97.4

**CO[SiH2]S(C)=O**

bond,radicals formed,enthalpy of homolysis (kcal/mol)
C-S,CO[SiH2][S]=O + [CH3] (methyl radical),51.9
S-Si,CO[SiH2] + C[S]=O,53.4
C-O,[CH3] (methyl radical) + CS(=O)[SiH2][O],75.3
Si-H,CO[SiH]S(C)=O + [H] (hydrogen atom),90.6
C-H,[CH2]S(=O)[SiH2]OC + [H] (hydrogen atom),96.6
C-H,[CH2]O[SiH2]S(C)=O + [H] (hydrogen atom),98.0
O-Si,C[O] (methoxy radical) + CS(=O)[SiH2],113.3

**C=CCCC(=O)N(C)C**

bond,radicals formed,enthalpy of homolysis (kcal/mol)
C-C,[CH2]C=C (allyl radical) + [CH2]C(=O)N(C)C,72.2
C-C,[CH2]CC=C + CN(C)[C]=O,85.4
C-H,C=C[CH]CC(=O)N(C)C + [H] (hydrogen atom),85.7
C-N,C=CCCC(=O)[N]C + [CH3] (methyl radical),88.6
C-N,C=CCC[C]=O + C[N]C,90.2
C-H,[CH2]N(C)C(=O)CCC=C + [H] (hydrogen atom),91.8
C-H,C=CC[CH]C(=O)N(C)C + [H] (hydrogen atom),95.0
C-C,[CH]=C (vinyl radical) + [CH2]CC(=O)N(C)C,100.7
C-H,C=[C]CCC(=O)N(C)C + [H] (hydrogen atom),107.8
C-H,[CH]=CCCC(=O)N(C)C + [H] (hydrogen atom),110.8

**O=C1NCC1CCO**

bond,radicals formed,enthalpy of homolysis (kcal/mol)
C-C,[CH2]C1CNC1=O + [CH2]O,89.0
C-H,O=C1NCC1C[CH]O + [H] (hydrogen atom),93.4
C-C,O=C1[CH]CN1 + [CH2]CO,93.9
C-H,O=C1NC[C]1CCO + [H] (hydrogen atom),96.2
C-O,[CH2]CC1CNC1=O + [OH] (hydroxyl radical),97.3
C-H,O=C1N[CH]C1CCO + [H] (hydrogen atom),98.7
C-H,O=C1NCC1[CH]CO + [H] (hydrogen atom),99.2
O-H,[O]CCC1CNC1=O + [H] (hydrogen atom),107.3
N-H,O=C1[N]CC1CCO + [H] (hydrogen atom),109.8

**CSCC(=O)CP(C)C**

bond,radicals formed,enthalpy of homolysis (kcal/mol)
C-S,C[S] + [CH2]C(=O)CP(C)C,68.0
C-P,[CH2]C(=O)CSC + C[P]C,68.6
C-P,C[P]CC(=O)CSC + [CH3] (methyl radical),74.0
C-S,[CH3] (methyl radical) + CP(C)CC(=O)C[S],75.1
C-C,[CH2]SC + CP(C)C[C]=O,76.6
C-C,CSC[C]=O + [CH2]P(C)C,81.1
C-H,CS[CH]C(=O)CP(C)C + [H] (hydrogen atom),85.4
C-H,CSCC(=O)[CH]P(C)C + [H] (hydrogen atom),88.7
C-H,[CH2]SCC(=O)CP(C)C + [H] (hydrogen atom),94.5
C-H,[CH2]P(C)CC(=O)CSC + [H] (hydrogen atom),97.9

**C#CCC#CCC(C)C**

bond,radicals formed,enthalpy of homolysis (kcal/mol)
C-C,C#CCC#C[CH2] + C[CH]C (isopropyl radical),77.7
C-H,C#C[CH]C#CCC(C)C + [H] (hydrogen atom),80.2
C-H,C#CCC#C[CH]C(C)C + [H] (hydrogen atom),89.8
C-C,C#CCC#CC[CH]C + [CH3] (methyl radical),89.8
C-H,C#CCC#CC[C](C)C + [H] (hydrogen atom),97.9
C-H,C#CCC#CCC([CH2])C + [H] (hydrogen atom),102.0
C-C,C#C[CH2] + [C]#CCC(C)C,110.4
C-C,[C]#C + [CH2]C#CCC(C)C,110.7
C-C,[C]#CCC#C + [CH2]C(C)C,126.0
C-H,[C]#CCC#CCC(C)C + [H] (hydrogen atom),133.4